## Enthalpies of isomers (computed, isolated molecules, 298.15 K, from a machine-learned potential, ±0.4 kcal/mol)

### C4H7F2NO4

isomer: relative enthalpy (kcal/mol)
- O=[N+]([O-])C[C@@H](O)[C@@H](O)C(F)F: 0.0
- CO[C@@](O)(CC(F)F)[N+](=O)[O-]: 0.8
- CO[C@@](O)(C[N+](=O)[O-])C(F)F: 6.3

### C8H17NSi

- C[Si](C)(C)/C(=C/N)C1CC1: 0.0
- C#CC[C@@H](N)C[Si](C)(C)C: 10.1
- CN(C)C=C=C[Si](C)(C)C: 17.6

### C13H24N2O2

- C1C[C@@H]2CN[C@@H](O[C@H]3CCOC3)C[C@H]2CCN1: 0.0
- C1C[C@@H]2CN[C@@H](O[C@@H]3CCOC3)C[C@H]2CCN1: 0.4
- C1C[C@@H]2CN[C@@H](O[C@@H]3CCOC3)C[C@@H]2CCN1: 1.9
- C1C[C@@H]2CN[C@@H](O[C@H]3CCOC3)C[C@@H]2CCN1: 3.1

### C11H22N2O2Si

- C[Si](C)(C)[C@@H]1C[C@H]2[C@H](CCN2C(=O)O)CN1: 0.0
- C[Si](C)(C)[C@@H]1C[C@@H]2[C@@H](CCN2C(=O)O)CN1: 0.6
- C[Si](C)(C)[C@@H]1C[C@H]2[C@@H](CCN2C(=O)O)CN1: 2.1
- C[Si](C)(C)[C@@H]1C[C@@H]2[C@H](CCN2C(=O)O)CN1: 5.0